# Bond dissociation enthalpies, calculated (isolated molecules, 298.15 K, ±0.5 kcal/mol)

## CSC1(N)CC1S

bond: radicals formed | bond dissociation enthalpy (kcal/mol)
- C-S: methyl radical, [CH3] + NC1([S])CC1S | 70.9
- C-S: C[S] + N[C]1CC1S | 74.4
- C-N: CS[C]1CC1S + amino radical, [NH2] | 87.9
- C-S: CSC1(N)[CH]C1 + sulfanyl radical, [SH] | 83.1
- C-H: [CH2]SC1(N)CC1S + hydrogen atom, [H] | 94.2
- N-H: CSC1([NH])CC1S + hydrogen atom, [H] | 97.2
- C-H: CSC1(N)[CH]C1S + hydrogen atom, [H] | 107.4
- C-H: CSC1(N)C[C]1S + hydrogen atom, [H] | 100.9
- S-H: CSC1(N)CC1[S] + hydrogen atom, [H] | 82.9

## CSC1(N)NCOC1C

- C-S: methyl radical, [CH3] + CC1OCNC1(N)[S] | 73.7
- C-S: C[S] + CC1OCN[C]1N | 67.6
- C-N: CS[C]1NCOC1C + amino radical, [NH2] | 82.1
- C-C: CSC1(N)[CH]OCN1 + methyl radical, [CH3] | 86.2
- C-H: [CH2]SC1(N)NCOC1C + hydrogen atom, [H] | 94.2
- N-H: CSC1([NH])NCOC1C + hydrogen atom, [H] | 99.3
- N-H: CSC1(N)[N]COC1C + hydrogen atom, [H] | 94.1
- C-H: CSC1(N)N[CH]OC1C + hydrogen atom, [H] | 93.9
- C-H: CSC1(N)NCO[C]1C + hydrogen atom, [H] | 92.5
- C-H: [CH2]C1OCNC1(N)SC + hydrogen atom, [H] | 102.1

## CSC1(NN)CC1

- C-S: methyl radical, [CH3] + NNC1([S])CC1 | 71.2
- C-S: C[S] + NN[C]1CC1 | 77.1
- C-N: CS[C]1CC1 + [NH]N | 72.3
- N-N: CSC1([NH])CC1 + amino radical, [NH2] | 62.9
- C-H: [CH2]SC1(NN)CC1 + hydrogen atom, [H] | 94.4
- N-H: CSC1([N]N)CC1 + hydrogen atom, [H] | 79.7
- N-H: CSC1(N[NH])CC1 + hydrogen atom, [H] | 83.9
- C-H: CSC1(NN)[CH]C1 + hydrogen atom, [H] | 109.3

## CSC1(NN)COCSC1P(C)C

- C-S: methyl radical, [CH3] + CP(C)C1SCOCC1([S])NN | 68.7
- C-S: C[S] + CP(C)C1SCOC[C]1NN | 62.7
- C-N: CS[C]1COCSC1P(C)C + [NH]N | 57.9
- N-N: CSC1([NH])COCSC1P(C)C + amino radical, [NH2] | 62.9
- C-P: CSC1(NN)[CH]SCOC1 + C[P]C | 62.2
- C-P: C[P]C1SCOCC1(NN)SC + methyl radical, [CH3] | 72.5
- C-H: [CH2]SC1(NN)COCSC1P(C)C + hydrogen atom, [H] | 93.0
- N-H: CSC1([N]N)COCSC1P(C)C + hydrogen atom, [H] | 78.6
- N-H: CSC1(N[NH])COCSC1P(C)C + hydrogen atom, [H] | 79.1
- C-H: CSC1(NN)[CH]OCSC1P(C)C + hydrogen atom, [H] | 95.1
- C-H: CSC1(NN)CO[CH]SC1P(C)C + hydrogen atom, [H] | 93.6
- C-H: CSC1(NN)COCS[C]1P(C)C + hydrogen atom, [H] | 87.3
- C-H: [CH2]P(C)C1SCOCC1(NN)SC + hydrogen atom, [H] | 97.5

## CSC1(OC(F)(F)F)CNSC1

- C-S: methyl radical, [CH3] + FC(F)(F)OC1([S])CNSC1 | 74.2
- C-S: C[S] + FC(F)(F)O[C]1CNSC1 | 71.8
- C-O: CS[C]1CNSC1 + [O]C(F)(F)F | 89.5
- C-O: CSC1([O])CNSC1 + F[C](F)F | 96.9
- C-F: CSC1(O[C](F)F)CNSC1 + fluorine atom, [F] | 125.3
- C-H: [CH2]SC1(OC(F)(F)F)CNSC1 + hydrogen atom, [H] | 94.9
- C-H: CSC1(OC(F)(F)F)[CH]NSC1 + hydrogen atom, [H] | 94.4
- N-H: CSC1(OC(F)(F)F)C[N]SC1 + hydrogen atom, [H] | 80.8
- C-H: CSC1(OC(F)(F)F)[CH]SNC1 + hydrogen atom, [H] | 89.2